Conformers of C#C[C@H](Br)CCOc1ccccc1, computed (isolated molecules, atoms numbered as in the SMILES, hydrogens last, machine-learned potential, ±0.4 kJ/mol)

| conformer | shape | ΔE (kJ/mol) |
| --- | --- | --- |
| 1 | C2-C3-C5-C6 -174°; C3-C5-C6-O7 59°; C5-C6-O7-C8 180°; C6-O7-C8-C9 -178° | 0.00 |
| 2 | C2-C3-C5-C6 -62°; C3-C5-C6-O7 -61°; C5-C6-O7-C8 -180°; C6-O7-C8-C9 0° | 0.64 |
| 3 | C2-C3-C5-C6 -62°; C3-C5-C6-O7 -61°; C5-C6-O7-C8 178°; C6-O7-C8-C9 -178° | 0.65 |
| 4 | C2-C3-C5-C6 -62°; C3-C5-C6-O7 -58°; C5-C6-O7-C8 -78°; C6-O7-C8-C9 177° | 5.90 |